Proton affinities (calculated, isolated molecules, 298.15 K, ±2 kJ/mol):

**O=Cc1cccc(C=CCCl)c1**

ion formed: atom | proton affinity (kJ/mol)
[OH+]=Cc1cccc(C=CCCl)c1: O | 838.2

**O=Cc1cccc(C=CCF)c1**

[OH+]=Cc1cccc(C=CCF)c1: O | 841.5